Conformers (computed, gas phase, atoms numbered as in the SMILES, hydrogens last, machine-learned potential, ±0.4 kJ/mol):

CC(C)[C@]1(C(C)(C)C)CC[C@@H](CN)O1

conformer: shape | relative energy (kJ/mol)
1: C1-C2-C4-C5 -149°; C2-C4-C5-C6 -55°; C10-C11-C12-N13 179°; C11-C12-N13-H38 -60° | 0.00
2: C1-C2-C4-C5 -150°; C2-C4-C5-C6 65°; C10-C11-C12-N13 176°; C11-C12-N13-H38 -53° | 0.42
3: C1-C2-C4-C5 -148°; C2-C4-C5-C6 -174°; C10-C11-C12-N13 60°; C11-C12-N13-H38 -63° | 3.29
4: C1-C2-C4-C5 -150°; C2-C4-C5-C6 -55°; C10-C11-C12-N13 -65°; C11-C12-N13-H38 72° | 4.83
5: C1-C2-C4-C5 -150°; C2-C4-C5-C6 66°; C10-C11-C12-N13 -65°; C11-C12-N13-H38 -59° | 5.10

O=[N+]([O-])c1cccc(OCc2ccc(NO)cc2)c1

1: O1-N2-C4-C5 0°; C7-C8-O9-C10 180°; C8-O9-C10-C11 -71°; O9-C10-C11-C12 -42°; C13-C14-N15-O16 -157° | 0.00
2: O1-N2-C4-C5 1°; C7-C8-O9-C10 -178°; C8-O9-C10-C11 70°; O9-C10-C11-C12 39°; C13-C14-N15-O16 158° | 0.02
3: O1-N2-C4-C5 1°; C7-C8-O9-C10 179°; C8-O9-C10-C11 71°; O9-C10-C11-C12 -144°; C13-C14-N15-O16 -156° | 0.51
4: O1-N2-C4-C5 0°; C7-C8-O9-C10 180°; C8-O9-C10-C11 -71°; O9-C10-C11-C12 -38°; C13-C14-N15-O16 159° | 0.56
5: O1-N2-C4-C5 -4°; C7-C8-O9-C10 0°; C8-O9-C10-C11 -72°; O9-C10-C11-C12 -36°; C13-C14-N15-O16 26° | 3.50

F/C=C/C=N/c1ccc(F)cc1

1: C2-C3-C4-N5 -179°; C4-N5-C6-C7 -141° | 0.00
2: C2-C3-C4-N5 0°; C4-N5-C6-C7 -91° | 15.69

F/C=C\C=N\c1ccc(F)cc1

1: C2-C3-C4-N5 179°; C4-N5-C6-C7 -141° | 0.00
2: C2-C3-C4-N5 5°; C4-N5-C6-C7 -140° | 17.94

CS(=O)(=O)C(=O)Cc1ccc(C#N)cc1

1: C1-S2-C5-O6 -8°; S2-C5-C7-C8 -106°; C5-C7-C8-C9 -85° | 0.00
2: C1-S2-C5-O6 -6°; S2-C5-C7-C8 -109°; C5-C7-C8-C9 -91° | 0.05
3: C1-S2-C5-O6 -1°; S2-C5-C7-C8 170°; C5-C7-C8-C9 74° | 0.97

C#C/C(=C/C(=O)OC)C1CC1

1: C3-C4-C5-O6 0°; C4-C5-O7-C8 180°; C2-C3-C9-C10 35° | 0.00
2: C3-C4-C5-O6 180°; C4-C5-O7-C8 180°; C2-C3-C9-C10 35° | 8.68
3: C3-C4-C5-O6 -1°; C4-C5-O7-C8 -180°; C2-C3-C9-C10 -144° | 22.42
4: C3-C4-C5-O6 124°; C4-C5-O7-C8 -180°; C2-C3-C9-C10 161° | 33.25